Computed heats of reaction (isolated molecules, 298.15 K, machine-learned potential, ±0.04 eV):

| reaction | heat of reaction (eV) | ΔG (eV) |
| --- | --- | --- |
| C[Si](C)(C)CC(=O)c1ccncc1 + CN -> CN=C(C[Si](C)(C)C)c1ccncc1 + O | -0.023 | 0.047 |
| C[Si](C)(C)CC(=O)c1cnc[nH]1 + O -> C[Si](C)(C)CC(O)(O)c1cnc[nH]1 | 0.151 | 0.665 |
| C[Si](C)(C)CC(=O)c1n[nH]c(NCSC2CCCCC2)n1 + C -> CC(=O)c1n[nH]c(NCSC2CCCCC2)n1 + C[Si](C)(C)C | 0.158 | 0.044 |
| C[Si](C)(C)CC(C(=O)c1cnncn1)c1ccccc1 + ClCl -> C[Si](C)(C)CC(C(=O)c1cnncn1)c1ccc(Cl)cc1 + Cl | -1.265 | -1.233 |
| C[Si](C)(C)CN(O)c1cc(NOC(=O)O)[nH]n1 + O[N+](=O)[O-] -> C[Si](C)(C)CN(O)c1n[nH]c(NOC(=O)O)c1[N+](=O)[O-] + O | -1.282 | -1.169 |
| C[Si](C)(C)COC(=O)C1CCNCN(C#N)C1 + C -> CC1CCNCN(C#N)C1 + C[Si](C)(C)COC=O | 0.362 | 0.223 |
| C[Si](C)(C)COc1cnn[nH]1 + ClCl -> C[Si](C)(C)C(Cl)Oc1cnn[nH]1 + Cl | -1.334 | -1.300 |
| C[Si](C)(C)COc1nnn(C(F)(F)F)n1 + ClCl -> C[Si](C)(C)C(Cl)Oc1nnn(C(F)(F)F)n1 + Cl | -1.297 | -1.258 |
| C[Si](C)(C)COc1sccc1Cl + O[N+](=O)[O-] -> C[Si](C)(C)COc1scc([N+](=O)[O-])c1Cl + O | -1.058 | -0.984 |
| C[Si](C)(C)C[Si](C)(CCl)c1ccccc1 + ClCl -> C[Si](C)(C)C[Si](C)(CCl)c1cccc(Cl)c1 + Cl | -1.269 | -1.227 |
| C[Si](C)(C)Cc1c(N)cccc1O + O[N+](=O)[O-] -> C[Si](C)(C)Cc1c(N)cc([N+](=O)[O-])cc1O + O | -1.388 | -1.315 |